## Deprotonation enthalpies (computed, gas phase, 298.15 K, from a machine-learned potential, ±0.5 kcal/mol)

### CC(C)c1cc(C=O)n[nH]1

{"ion_formed": "CC(C)c1cc(C=O)n[n-]1", "atom": "N", "deprotonation_enthalpy_kcal_per_mol": 338.9}

### CC(C)c1cc(CN)n[nH]1

{"ion_formed": "CC(C)c1cc(CN)n[n-]1", "atom": "N", "deprotonation_enthalpy_kcal_per_mol": 350.4}
{"ion_formed": "CC(C)c1cc(C[NH-])n[nH]1", "atom": "N", "deprotonation_enthalpy_kcal_per_mol": 395.7}

### CC(C)c1cc(N)n[nH]1

{"ion_formed": "CC(C)c1cc(N)n[n-]1", "atom": "N", "deprotonation_enthalpy_kcal_per_mol": 354.9}
{"ion_formed": "CC(C)c1cc([NH-])n[nH]1", "atom": "N", "deprotonation_enthalpy_kcal_per_mol": 375.6}

### CC(C)c1cc(O)[nH]n1

{"ion_formed": "CC(C)c1cc([O-])[nH]n1", "atom": "O", "deprotonation_enthalpy_kcal_per_mol": 339.3}
{"ion_formed": "CC(C)c1cc(O)[n-]n1", "atom": "N", "deprotonation_enthalpy_kcal_per_mol": 348.3}

### CC(C)c1cc(S(C)(=O)=O)[nH]n1

{"ion_formed": "CC(C)c1cc(S(C)(=O)=O)[n-]n1", "atom": "N", "deprotonation_enthalpy_kcal_per_mol": 334.6}
{"ion_formed": "[CH2-]S(=O)(=O)c1cc(C(C)C)n[nH]1", "atom": "C", "deprotonation_enthalpy_kcal_per_mol": 356.6}

### CC(C)c1cc(S(C)(=O)=O)n[nH]1

{"ion_formed": "CC(C)c1cc(S(C)(=O)=O)n[n-]1", "atom": "N", "deprotonation_enthalpy_kcal_per_mol": 334.3}
{"ion_formed": "[CH2-]S(=O)(=O)c1cc(C(C)C)[nH]n1", "atom": "C", "deprotonation_enthalpy_kcal_per_mol": 368.7}